Bonds broken and formed, computed (gas phase, 298.15 K, bond dissociation enthalpies in kJ/mol, ±2 kJ/mol)

CS(=O)(=O)c1c[nH]c2cc(CN)ccc12 + chlorine, ClCl -> CS(=O)(=O)c1c(Cl)[nH]c2cc(CN)ccc12 + hydrogen chloride, Cl
Broken: C-H in CS(=O)(=O)c1c[nH]c2cc(CN)ccc12 508, Cl-Cl in chlorine, ClCl 242
Formed: C-Cl in CS(=O)(=O)c1c(Cl)[nH]c2cc(CN)ccc12 423, H-Cl in hydrogen chloride, Cl 431
ΔH = 750 - 854 = -104 kJ/mol

NC(=O)CC(F)(F)F + chloromethane, CCl -> CC(C(N)=O)C(F)(F)F + hydrogen chloride, Cl
Broken: C-H in NC(=O)CC(F)(F)F 419, C-Cl in chloromethane, CCl 350
Formed: C-C in CC(C(N)=O)C(F)(F)F 375, H-Cl in hydrogen chloride, Cl 431
ΔH = 769 - 806 = -37 kJ/mol